Conformers (computed, gas phase, atoms numbered as in the SMILES, hydrogens last, ±0.4 kJ/mol)

C#CCc1cccc(/C=C/CC=C)c1:

conformer	shape	energy above the lowest (kJ/mol)
1	C2-C3-C4-C5 34°; C7-C8-C9-C10 -167°; C9-C10-C11-C12 -117°; C10-C11-C12-C13 -117°	0.00
2	C2-C3-C4-C5 -56°; C7-C8-C9-C10 163°; C9-C10-C11-C12 -119°; C10-C11-C12-C13 -116°	0.59
3	C2-C3-C4-C5 -83°; C7-C8-C9-C10 -13°; C9-C10-C11-C12 -117°; C10-C11-C12-C13 -117°	1.44
4	C2-C3-C4-C5 86°; C7-C8-C9-C10 -9°; C9-C10-C11-C12 -118°; C10-C11-C12-C13 -117°	1.46
5	C2-C3-C4-C5 92°; C7-C8-C9-C10 -17°; C9-C10-C11-C12 -119°; C10-C11-C12-C13 10°	2.23

C#CCc1cccc(/C=C\CC=C)c1:

conformer	shape	energy above the lowest (kJ/mol)
1	C2-C3-C4-C5 166°; C7-C8-C9-C10 -145°; C9-C10-C11-C12 -104°; C10-C11-C12-C13 10°	0.00
2	C2-C3-C4-C5 6°; C7-C8-C9-C10 -142°; C9-C10-C11-C12 -105°; C10-C11-C12-C13 9°	0.77
3	C2-C3-C4-C5 -165°; C7-C8-C9-C10 145°; C9-C10-C11-C12 107°; C10-C11-C12-C13 117°	1.72
4	C2-C3-C4-C5 -91°; C7-C8-C9-C10 -143°; C9-C10-C11-C12 -104°; C10-C11-C12-C13 10°	3.02
5	C2-C3-C4-C5 81°; C7-C8-C9-C10 39°; C9-C10-C11-C12 -105°; C10-C11-C12-C13 10°	3.47

O=[N+]([O-])C#CC#Cc1nsc(C(F)(F)F)n1:

conformer	shape	energy above the lowest (kJ/mol)
1	S10-C11-C12-F13 -58°	0.00
2	S10-C11-C12-F13 -60°	0.31